Reaction energies, computed (isolated molecules, 298.15 K, ±0.03 eV):

reaction	type	reaction enthalpy (eV)
NC(=O)c1ccc(Br)c(C2CC2)c1 + methane, C → Cc1ccc(Br)c(C2CC2)c1 + formamide, NC=O	exchange of groups with methane	0.351
NC(=O)c1ccc(Br)cc1C(N)=O + chlorine, ClCl → NC(=O)c1cc(Cl)c(Br)cc1C(N)=O + hydrogen chloride, Cl	chlorination of the aromatic ring	-1.162
NC(=O)c1ccc(Cc2ccccc2)cc1O + methane, C → Cc1ccc(C(N)=O)c(O)c1 + toluene, Cc1ccccc1	exchange of groups with methane	0.115